## Computed geometry and vibrations (isolated molecules, Å, at the energy minimum)

### c1cc([C@H]2N[C@@H]2C2CCC2)ccn1, C11H14N2

27
C11H14N2
C 2.499 1.343 3.009
C 1.448 1.473 2.109
C 1.582 0.940 0.831
C 0.468 1.027 -0.142
N 0.775 0.676 -1.539
C -0.113 -0.194 -0.762
C -1.569 -0.264 -1.079
C -2.517 -0.952 -0.069
C -3.301 -1.529 -1.268
C -2.052 -1.282 -2.141
C 2.779 0.303 0.519
C 3.768 0.226 1.491
N 3.650 0.730 2.724
H 2.413 1.752 4.008
H 0.542 1.986 2.404
H -0.228 1.841 0.026
H 0.220 1.256 -2.160
H 0.352 -1.138 -0.497
H -1.941 0.736 -1.321
H -1.989 -1.738 0.472
H -3.044 -0.322 0.643
H -4.120 -0.871 -1.556
H -3.674 -2.547 -1.189
H -1.399 -2.155 -2.152
H -2.193 -0.930 -3.161
H 2.934 -0.105 -0.469
H 4.709 -0.261 1.269

Frequencies (harmonic, cm-1): 35, 50, 83, 99, 139, 215, 252, 281, 386, 388, 422, 440, 554, 605, 639, 676, 754, 778, 786, 818, 834, 891, 895, 901, 914, 938, 958, 981, 988, 1005, 1008, 1010, 1048, 1086, 1096, 1101, 1116, 1139, 1164, 1206, 1224, 1232, 1241, 1251, 1258, 1259, 1267, 1276, 1286, 1290, 1336, 1357, 1404, 1442, 1483, 1486, 1492, 1519, 1534, 1610, 1651, 3030, 3058, 3061, 3070, 3117, 3121, 3125, 3136, 3140, 3168, 3172, 3187, 3208, 3501
Zero-point energy: 145.3 kcal/mol
Entropy at 298.15 K (vibrations below 60 cm^-1 counted as 60): 442.8 J/(mol K)
Rotational constants (GHz): 2.209, 0.359, 0.338

### c1ccc([C@H]2N[C@H]2C2CC2)cc1, C11H13N

25
C11H13N
C -2.943 -1.380 0.685
C -2.466 -0.462 1.617
C -1.105 -0.192 1.693
C -0.207 -0.833 0.840
C 1.250 -0.540 0.949
N 2.053 -0.670 -0.275
C 1.862 0.660 0.322
C 1.070 1.652 -0.456
C 0.311 1.242 -1.682
C 1.555 2.076 -1.816
C -0.689 -1.753 -0.087
C -2.051 -2.025 -0.165
H -4.001 -1.589 0.622
H -3.154 0.045 2.278
H -0.735 0.529 2.412
H 1.712 -0.874 1.871
H 2.975 -1.023 -0.049
H 2.716 1.075 0.847
H 0.617 2.425 0.151
H 0.383 0.206 -1.971
H -0.643 1.714 -1.856
H 1.455 3.114 -2.092
H 2.436 1.577 -2.195
H 0.012 -2.237 -0.753
H -2.415 -2.739 -0.890

Frequencies (harmonic, cm-1): 31, 66, 80, 167, 182, 255, 279, 410, 413, 461, 510, 584, 619, 629, 710, 743, 747, 793, 808, 846, 862, 897, 906, 928, 947, 964, 990, 1004, 1006, 1018, 1048, 1054, 1085, 1090, 1099, 1132, 1139, 1171, 1175, 1188, 1194, 1205, 1239, 1246, 1268, 1322, 1350, 1392, 1429, 1464, 1476, 1482, 1515, 1537, 1630, 1656, 3120, 3131, 3142, 3153, 3159, 3168, 3180, 3190, 3198, 3206, 3232, 3254, 3530
Zero-point energy: 134.5 kcal/mol
Entropy at 298.15 K (vibrations below 60 cm^-1 counted as 60): 419.5 J/(mol K)
Rotational constants (GHz): 1.783, 0.647, 0.609

### c1ccc(C[C@H]2N[C@H]2C2CCC2)cc1, C13H17N

31
C13H17N
C -3.665 1.425 -2.913
C -2.639 2.204 -2.385
C -1.749 1.660 -1.467
C -1.871 0.328 -1.063
C -0.881 -0.263 -0.094
C 0.468 -0.466 -0.738
N 1.359 0.704 -0.787
C 1.741 -0.472 0.020
C 1.816 -0.287 1.500
C 1.685 -1.533 2.406
C 2.741 -0.902 3.341
C 3.194 -0.027 2.152
C -2.899 -0.443 -1.599
C -3.793 0.099 -2.519
H -4.359 1.850 -3.625
H -2.535 3.236 -2.687
H -0.946 2.261 -1.062
H -0.769 0.394 0.768
H -1.253 -1.224 0.269
H 0.443 -1.088 -1.626
H 1.872 0.714 -1.660
H 2.522 -1.106 -0.389
H 1.114 0.485 1.814
H 0.703 -1.768 2.812
H 2.085 -2.415 1.904
H 3.474 -1.560 3.800
H 2.269 -0.299 4.115
H 3.482 1.004 2.344
H 3.985 -0.520 1.584
H -3.005 -1.476 -1.291
H -4.588 -0.513 -2.922

Frequencies (harmonic, cm-1): 25, 34, 42, 81, 114, 148, 206, 251, 302, 344, 384, 411, 433, 494, 522, 607, 628, 639, 712, 754, 774, 788, 818, 837, 862, 884, 912, 931, 935, 939, 949, 966, 990, 993, 1005, 1016, 1018, 1051, 1058, 1063, 1101, 1119, 1159, 1171, 1183, 1199, 1203, 1228, 1232, 1256, 1258, 1261, 1265, 1273, 1282, 1290, 1322, 1335, 1341, 1366, 1432, 1478, 1483, 1488, 1491, 1494, 1520, 1533, 1632, 1654, 3044, 3050, 3053, 3069, 3080, 3101, 3111, 3114, 3119, 3131, 3134, 3168, 3178, 3188, 3196, 3206, 3524
Zero-point energy: 170.7 kcal/mol
Entropy at 298.15 K (vibrations below 60 cm^-1 counted as 60): 470.1 J/(mol K)
Rotational constants (GHz): 2.150, 0.280, 0.266